Geometry and vibrations of CS(=O)(=O)CC(=S)OCOC(F)(F)F, C5H7F3O4S2, calculated (isolated molecules, Å, at the energy minimum)

21
CS(=O)(=O)CC(=S)OCOC(F)(F)F C5H7F3O4S2
F -3.416 -1.119 -0.510
S -0.071 1.780 1.045
H 3.233 2.117 -1.150
H -0.801 -0.481 2.190
H 4.243 0.942 -0.260
C -1.360 -0.895 1.359
C -3.629 -0.942 0.793
O 2.850 -0.296 -2.438
O 2.340 -1.122 -0.148
C -0.068 0.543 -0.006
H 0.229 -0.164 -2.009
H -1.451 -1.975 1.410
H 2.765 1.600 0.505
F -3.814 -2.153 1.324
C 0.674 0.539 -1.306
O -0.690 -0.635 0.143
H 0.728 1.532 -1.742
F -4.731 -0.240 0.950
S 2.359 -0.066 -1.114
C 3.232 1.304 -0.430
O -2.623 -0.272 1.396

Frequencies (harmonic, cm-1): 20, 32, 37, 48, 67, 118, 147, 189, 198, 231, 258, 338, 340, 360, 410, 443, 449, 490, 521, 574, 606, 618, 654, 702, 718, 765, 786, 864, 891, 977, 983, 1048, 1082, 1127, 1162, 1185, 1214, 1223, 1256, 1275, 1308, 1333, 1355, 1365, 1389, 1445, 1458, 1463, 1467, 1513, 3064, 3086, 3119, 3165, 3171, 3182, 3194
Zero-point energy: 362 kJ/mol
Entropy at 298.15 K (vibrations below 60 cm^-1 counted as 60): 512.2 J/(mol K)
Rotational constants (GHz): 1.237, 0.245, 0.227